Relaxed molecules: computed positions (nm); atoms in the order of the SMILES, hydrogens last

CC(=O)CC[C@@H](Cl)c1ccc([N+](=O)[O-])cc1

Bonds of each atom but hydrogen, with their lengths:
C1: C2 0.1506, H17 0.1090, H18 0.1085, H19 0.1091
C2: C1 0.1506, O3 0.1211, C4 0.1515
O3: C2 0.1211
C4: C2 0.1515, C5 0.1516, H20 0.1094, H21 0.1092
C5: C4 0.1516, C6 0.1524, H22 0.1091, H23 0.1092
C6: C5 0.1524, Cl7 0.1802, C8 0.1503, H24 0.1086
Cl7: C6 0.1802
C8: C6 0.1503, C9 0.1395, C16 0.1393
C9: C8 0.1395, C10 0.1385, H25 0.1081
C10: C9 0.1385, C11 0.1387, H26 0.1078
C11: C10 0.1387, N12 0.1469, C15 0.1384
N12: C11 0.1469, O13 0.1222, O14 0.1221
O13: N12 0.1222
O14: N12 0.1221
C15: C11 0.1384, C16 0.1390, H27 0.1078
C16: C8 0.1393, C15 0.1390, H28 0.1082

Angles: C1–C2–O3 122°, C1–C2–C4 116°, O3–C2–C4 122°, C2–C4–C5 114°, C4–C5–C6 114°, C5–C6–Cl7 110°, C5–C6–C8 111°, Cl7–C6–C8 111°, C6–C8–C9 122°, C6–C8–C16 119°, C9–C8–C16 120°, C8–C9–C10 121°, C9–C10–C11 119°, C10–C11–N12 119°, C10–C11–C15 122°, N12–C11–C15 119°, C11–N12–O13 118°, C11–N12–O14 118°, O13–N12–O14 125°, C11–C15–C16 118°, C8–C16–C15 121°

atom x y z
C1 0.2557 0.0823 -0.4042
C2 0.1575 0.0798 -0.2901
O3 0.0392 0.0606 -0.3077
C4 0.2151 0.1020 -0.1518
C5 0.1138 0.0851 -0.0403
C6 0.0626 -0.0575 -0.0238
Cl7 0.1991 -0.1672 0.0186
C8 -0.0457 -0.0651 0.0801
C9 -0.0169 -0.0556 0.2163
C10 -0.1190 -0.0550 0.3099
C11 -0.2500 -0.0643 0.2652
N12 -0.3587 -0.0637 0.3640
O13 -0.3279 -0.0531 0.4818
O14 -0.4731 -0.0735 0.3224
C15 -0.2820 -0.0741 0.1309
C16 -0.1783 -0.0745 0.0384
H17 0.3221 0.1683 -0.3961
H18 0.2027 0.0843 -0.4989
H19 0.3179 -0.0072 -0.3993
H20 0.2560 0.2035 -0.1503
H21 0.3005 0.0353 -0.1384
H22 0.1566 0.1179 0.0545
H23 0.0266 0.1476 -0.0607
H24 0.0247 -0.0943 -0.1187
H25 0.0860 -0.0502 0.2489
H26 -0.0990 -0.0480 0.4156
H27 -0.3852 -0.0815 0.1008
H28 -0.2007 -0.0817 -0.0672

N/C=C/[C@@H](C=O)Oc1ccccc1

Bonds of each atom but hydrogen, with their lengths:
N1: C2 0.1385, H14 0.1005, H15 0.1006
C2: N1 0.1385, C3 0.1338, H16 0.1081
C3: C2 0.1338, C4 0.1498, H17 0.1082
C4: C3 0.1498, C5 0.1522, O7 0.1413, H18 0.1094
C5: C4 0.1522, O6 0.1205, H19 0.1106
O6: C5 0.1205
O7: C4 0.1413, C8 0.1369
C8: O7 0.1369, C9 0.1395, C13 0.1391
C9: C8 0.1395, C10 0.1384, H20 0.1081
C10: C9 0.1384, C11 0.1394, H21 0.1082
C11: C10 0.1394, C12 0.1386, H22 0.1081
C12: C11 0.1386, C13 0.1396, H23 0.1082
C13: C8 0.1391, C12 0.1396, H24 0.1078

Angles: N1–C2–C3 125°, C2–C3–C4 123°, C3–C4–C5 106°, C3–C4–O7 109°, C5–C4–O7 110°, C4–C5–O6 124°, C4–O7–C8 117°, O7–C8–C9 115°, O7–C8–C13 125°, C9–C8–C13 120°, C8–C9–C10 120°, C9–C10–C11 120°, C10–C11–C12 119°, C11–C12–C13 121°, C8–C13–C12 119°

atom x y z
N1 -0.0559 -0.3792 0.2290
C2 -0.0362 -0.2630 0.1562
C3 -0.0905 -0.2364 0.0368
C4 -0.0774 -0.1039 -0.0318
C5 -0.2122 -0.0347 -0.0177
O6 -0.3003 -0.0425 -0.0996
O7 0.0230 -0.0285 0.0330
C8 0.0594 0.0903 -0.0244
C9 0.1603 0.1599 0.0423
C10 0.2050 0.2810 -0.0075
C11 0.1499 0.3342 -0.1240
C12 0.0497 0.2644 -0.1895
C13 0.0034 0.1421 -0.1407
H14 0.0204 -0.4056 0.2889
H15 -0.0928 -0.4573 0.1774
H16 0.0253 -0.1887 0.2050
H17 -0.1532 -0.3089 -0.0135
H18 -0.0549 -0.1171 -0.1380
H19 -0.2248 0.0193 0.0780
H20 0.2020 0.1170 0.1323
H21 0.2835 0.3342 0.0445
H22 0.1850 0.4287 -0.1629
H23 0.0058 0.3044 -0.2799
H24 -0.0748 0.0904 -0.1939

OOC1CCCC1

Bonds of each atom but hydrogen, with their lengths:
O1: O2 0.1453, H8 0.0963
O2: O1 0.1453, C3 0.1430
C3: O2 0.1430, C4 0.1525, C7 0.1538, H9 0.1090
C4: C3 0.1525, C5 0.1526, H10 0.1089, H11 0.1092
C5: C4 0.1526, C6 0.1529, H12 0.1089, H13 0.1092
C6: C5 0.1529, C7 0.1539, H14 0.1091, H15 0.1088
C7: C3 0.1538, C6 0.1539, H16 0.1089, H17 0.1087

Angles: O1–O2–C3 107°, O2–C3–C4 112°, O2–C3–C7 104°, C4–C3–C7 106°, C3–C4–C5 104°, C4–C5–C6 102°, C5–C6–C7 104°, C3–C7–C6 106°

atom x y z
O1 -0.2140 0.0977 -0.1701
O2 -0.1315 0.1237 -0.0533
C3 -0.0996 -0.0035 0.0038
C4 0.0018 -0.0800 -0.0806
C5 0.1361 -0.0231 -0.0359
C6 0.1190 -0.0147 0.1158
C7 -0.0268 0.0309 0.1348
H8 -0.1560 0.1304 -0.2397
H9 -0.1930 -0.0577 0.0184
H10 -0.0189 -0.0709 -0.1871
H11 -0.0038 -0.1860 -0.0548
H12 0.2211 -0.0840 -0.0662
H13 0.1497 0.0769 -0.0777
H14 0.1330 -0.1139 0.1589
H15 0.1902 0.0522 0.1636
H16 -0.0330 0.1386 0.1497
H17 -0.0746 -0.0165 0.2202

NCc1ccc(OC(F)(F)F)s1

Bonds of each atom but hydrogen, with their lengths:
N1: C2 0.1460, H13 0.1011, H14 0.1011
C2: N1 0.1460, C3 0.1495, H15 0.1091, H16 0.1095
C3: C2 0.1495, C4 0.1367, S12 0.1724
C4: C3 0.1367, C5 0.1423, H17 0.1079
C5: C4 0.1423, C6 0.1358, H18 0.1078
C6: C5 0.1358, O7 0.1383, S12 0.1721
O7: C6 0.1383, C8 0.1354
C8: O7 0.1354, F9 0.1331, F10 0.1319, F11 0.1330
F9: C8 0.1331
F10: C8 0.1319
F11: C8 0.1330
S12: C3 0.1724, C6 0.1721

Angles: N1–C2–C3 110°, C2–C3–C4 128°, C2–C3–S12 120°, C4–C3–S12 112°, C3–C4–C5 113°, C4–C5–C6 111°, C5–C6–O7 126°, C5–C6–S12 114°, O7–C6–S12 120°, C6–O7–C8 116°, O7–C8–F9 112°, O7–C8–F10 107°, O7–C8–F11 112°, F9–C8–F10 109°, F9–C8–F11 107°, F10–C8–F11 109°, C3–S12–C6 91°

atom x y z
N1 0.2993 -0.1326 0.0247
C2 0.2505 -0.0170 -0.0499
C3 0.1108 0.0164 -0.0086
C4 0.0541 0.1399 0.0060
C5 -0.0840 0.1348 0.0401
C6 -0.1268 0.0063 0.0495
O7 -0.2525 -0.0356 0.0891
C8 -0.3438 -0.0493 -0.0100
F9 -0.3052 -0.1368 -0.1025
F10 -0.4556 -0.0924 0.0451
F11 -0.3684 0.0658 -0.0720
S12 -0.0031 -0.1098 0.0203
H13 0.3896 -0.1618 -0.0101
H14 0.3104 -0.1095 0.1225
H15 0.2518 -0.0437 -0.1557
H16 0.3110 0.0736 -0.0387
H17 0.1096 0.2315 -0.0074
H18 -0.1474 0.2202 0.0577